Dissociation curves, computed (gas phase, molecules kept rigid in the shapes that they have in contact, zero with the same shapes far apart, machine-learned potential, ±0.4 kJ/mol)

ammonium ([NH4+]) and methanol (CO), H···O

distance (Å): interaction energy (kJ/mol)
- 1.18: -43
- 1.38: -92
- 1.58: -102
- 1.78: -97
- 1.98: -86
- 2.28: -70
- 2.58: -56
- 3.08: -39
- 3.58: -29
- 4.58: -18
- 5.58: -12
- 7.58: -7

P/C=C/Cl and trimethylamine (CN(C)C), P···C

- 3.54: -13
- 3.74: -19
- 3.94: -21
- 4.14: -20
- 4.34: -18
- 4.64: -14
- 4.94: -11
- 5.44: -7
- 5.94: -4
- 6.94: -2
- 7.94: -1
- 9.94: 0

C#C[N+](=O)[O-] and ethanol (CCO), H···O

- 1.62: -9
- 1.82: -21
- 2.02: -23
- 2.22: -22
- 2.42: -19
- 2.72: -15
- 3.02: -12
- 3.52: -8
- 4.02: -5
- 5.02: -3
- 6.02: -2
- 8.02: -1

C=C(C)/C=C/P and acetylene (C#C), C···C

- 3.29: -5
- 3.49: -9
- 3.69: -10
- 3.89: -10
- 4.09: -9
- 4.39: -7
- 4.69: -5
- 5.19: -3
- 5.69: -2
- 6.69: -1
- 7.69: 0
- 9.69: 0

acetylene (C#C) and dimethyl ether (COC), H···O

- 1.72: -4
- 1.92: -13
- 2.12: -15
- 2.32: -14
- 2.52: -12
- 2.82: -9
- 3.12: -7
- 3.62: -4
- 4.12: -3
- 5.12: -1
- 6.12: -1
- 8.12: 0

N#CC=C=O and pyridine (c1ccncc1), C···N

- 2.28: -18
- 2.48: -36
- 2.68: -40
- 2.88: -38
- 3.08: -33
- 3.38: -24
- 3.68: -18
- 4.18: -10
- 4.68: -5
- 5.68: -1
- 6.68: 0
- 8.68: 0